Computed tautomers (gas phase, 298.15 K, ±0.018 eV):

tautomer A: tautomer B, ΔH (A to B) (eV), ΔG (A to B) (eV)
O=CCNS(=O)(=O)CBr: O=S(=O)(CBr)NC=CO, 0.395, 0.384